Conformers, computed (isolated molecules, atoms numbered as in the SMILES, hydrogens last, ±0.1 kcal/mol)

CC/C=C/C(=O)CCF:

conformer,shape,energy above the lowest (kcal/mol)
1,C1-C2-C3-C4 0°; C3-C4-C5-O6 0°; C4-C5-C7-C8 180°; C5-C7-C8-F9 -180°,0.00
2,C1-C2-C3-C4 -119°; C3-C4-C5-O6 0°; C4-C5-C7-C8 -180°; C5-C7-C8-F9 180°,0.16
3,C1-C2-C3-C4 2°; C3-C4-C5-O6 -175°; C4-C5-C7-C8 161°; C5-C7-C8-F9 -73°,0.51
4,C1-C2-C3-C4 1°; C3-C4-C5-O6 -169°; C4-C5-C7-C8 -102°; C5-C7-C8-F9 69°,0.59
5,C1-C2-C3-C4 -117°; C3-C4-C5-O6 -169°; C4-C5-C7-C8 -100°; C5-C7-C8-F9 69°,0.60

CC/C=C\C(=O)CCF:

conformer,shape,energy above the lowest (kcal/mol)
1,C1-C2-C3-C4 91°; C3-C4-C5-O6 -14°; C4-C5-C7-C8 -177°; C5-C7-C8-F9 180°,0.00
2,C1-C2-C3-C4 -138°; C3-C4-C5-O6 -16°; C4-C5-C7-C8 -180°; C5-C7-C8-F9 179°,0.31
3,C1-C2-C3-C4 -95°; C3-C4-C5-O6 21°; C4-C5-C7-C8 -102°; C5-C7-C8-F9 66°,0.82
4,C1-C2-C3-C4 140°; C3-C4-C5-O6 18°; C4-C5-C7-C8 -102°; C5-C7-C8-F9 65°,1.18

COC[C@](O)(C#N)C=O:

conformer,shape,energy above the lowest (kcal/mol)
1,C1-O2-C3-C4 -172°; O2-C3-C4-O5 -178°; C3-C4-O5-H15 123°; C3-C4-C8-O9 -117°; hydrogen bond O5-H···O9 2.01 Å,0.00
2,C1-O2-C3-C4 175°; O2-C3-C4-O5 -71°; C3-C4-O5-H15 122°; C3-C4-C8-O9 -125°; hydrogen bond O5-H···O9 2.02 Å,0.21
3,C1-O2-C3-C4 96°; O2-C3-C4-O5 -71°; C3-C4-O5-H15 131°; C3-C4-C8-O9 -127°; hydrogen bond O5-H···O9 2.02 Å,0.34
4,C1-O2-C3-C4 -132°; O2-C3-C4-O5 -178°; C3-C4-O5-H15 124°; C3-C4-C8-O9 -119°; hydrogen bond O5-H···O9 2.01 Å,0.68

CC#C[C@H]1C=CCC[C@@H]1C(=O)O:

conformer,shape,energy above the lowest (kcal/mol)
1,C8-C9-C10-O11 -83°; C9-C10-O12-H24 -177°,0.00
2,C8-C9-C10-O11 -132°; C9-C10-O12-H24 178°,0.52
3,C8-C9-C10-O11 2°; C9-C10-O12-H24 7°,2.29
4,C8-C9-C10-O11 90°; C9-C10-O12-H24 4°,4.62